**Computed conformers (gas phase, atoms numbered as in the SMILES, hydrogens last, machine-learned potential, ±0.1 kcal/mol)**

CC(C)CC(=O)NCB(O)O

conformer: shape | ΔE (kcal/mol)
1: C1-C2-C4-C5 175°; C2-C4-C5-O6 -56°; C4-C5-N7-C8 175°; C5-N7-C8-B9 64°; N7-C8-B9-O10 134°; hydrogen bond O11-H···O6 1.77 Å | 0.00
2: C1-C2-C4-C5 -74°; C2-C4-C5-O6 57°; C4-C5-N7-C8 -173°; C5-N7-C8-B9 -63°; N7-C8-B9-O10 158° | 4.86
3: C1-C2-C4-C5 59°; C2-C4-C5-O6 -99°; C4-C5-N7-C8 -172°; C5-N7-C8-B9 -69°; N7-C8-B9-O10 -132°; hydrogen bond O11-H···O6 1.81 Å | 5.07

CC(C)CC(=O)NCBr

1: C1-C2-C4-C5 -63°; C2-C4-C5-O6 -61°; C4-C5-N7-C8 -171°; C5-N7-C8-Br9 87° | 0.00
2: C1-C2-C4-C5 -70°; C2-C4-C5-O6 -9°; C4-C5-N7-C8 -12°; C5-N7-C8-Br9 -79° | 1.94
3: C1-C2-C4-C5 -176°; C2-C4-C5-O6 -99°; C4-C5-N7-C8 17°; C5-N7-C8-Br9 76° | 2.48
4: C1-C2-C4-C5 63°; C2-C4-C5-O6 0°; C4-C5-N7-C8 -14°; C5-N7-C8-Br9 -77° | 3.33
5: C1-C2-C4-C5 -67°; C2-C4-C5-O6 -81°; C4-C5-N7-C8 15°; C5-N7-C8-Br9 76° | 3.69

CC(C)CC(=O)NCC(=O)O

1: C1-C2-C4-C5 174°; C2-C4-C5-O6 -50°; C4-C5-N7-C8 180°; C5-N7-C8-C9 179°; N7-C8-C9-O10 0° | 0.00
2: C1-C2-C4-C5 64°; C2-C4-C5-O6 45°; C4-C5-N7-C8 -178°; C5-N7-C8-C9 -180°; N7-C8-C9-O10 0° | 0.01
3: C1-C2-C4-C5 -63°; C2-C4-C5-O6 -53°; C4-C5-N7-C8 -175°; C5-N7-C8-C9 -76°; N7-C8-C9-O10 -121°; hydrogen bond O11-H···O6 1.75 Å | 0.41
4: C1-C2-C4-C5 58°; C2-C4-C5-O6 -106°; C4-C5-N7-C8 -177°; C5-N7-C8-C9 178°; N7-C8-C9-O10 -1° | 0.89
5: C1-C2-C4-C5 -57°; C2-C4-C5-O6 -73°; C4-C5-N7-C8 -173°; C5-N7-C8-C9 163°; N7-C8-C9-O10 0° | 1.22

CC(C)CC(=O)NCCN

1: C1-C2-C4-C5 -174°; C2-C4-C5-O6 55°; C4-C5-N7-C8 176°; C5-N7-C8-C9 -132°; N7-C8-C9-N10 -57° | 0.00
2: C1-C2-C4-C5 -175°; C2-C4-C5-O6 56°; C4-C5-N7-C8 176°; C5-N7-C8-C9 -80°; N7-C8-C9-N10 -58° | 0.61
3: C1-C2-C4-C5 -55°; C2-C4-C5-O6 113°; C4-C5-N7-C8 171°; C5-N7-C8-C9 -124°; N7-C8-C9-N10 -57° | 0.98
4: C1-C2-C4-C5 57°; C2-C4-C5-O6 -108°; C4-C5-N7-C8 -173°; C5-N7-C8-C9 -164°; N7-C8-C9-N10 -55° | 1.00
5: C1-C2-C4-C5 174°; C2-C4-C5-O6 -50°; C4-C5-N7-C8 -179°; C5-N7-C8-C9 -80°; N7-C8-C9-N10 -60° | 1.65

CC(C)CC(=O)NCO

1: C1-C2-C4-C5 64°; C2-C4-C5-O6 55°; C4-C5-N7-C8 175°; C5-N7-C8-O9 -63°; N7-C8-O9-H22 67°; hydrogen bond O9-H···O6 2.26 Å | 0.00
2: C1-C2-C4-C5 174°; C2-C4-C5-O6 -50°; C4-C5-N7-C8 175°; C5-N7-C8-O9 -63°; N7-C8-O9-H22 67°; hydrogen bond O9-H···O6 2.28 Å | 0.15
3: C1-C2-C4-C5 62°; C2-C4-C5-O6 -92°; C4-C5-N7-C8 -171°; C5-N7-C8-O9 63°; N7-C8-O9-H22 -68° | 0.98
4: C1-C2-C4-C5 67°; C2-C4-C5-O6 -14°; C4-C5-N7-C8 172°; C5-N7-C8-O9 -63°; N7-C8-O9-H22 68° | 2.06

CC(C)CC(=O)NCOc1ccccc1

1: C1-C2-C4-C5 -65°; C2-C4-C5-O6 -65°; C4-C5-N7-C8 -176°; C5-N7-C8-O9 118°; N7-C8-O9-C10 -74° | 0.00
2: C1-C2-C4-C5 -175°; C2-C4-C5-O6 68°; C4-C5-N7-C8 167°; C5-N7-C8-O9 -82°; N7-C8-O9-C10 -68° | 1.76
3: C1-C2-C4-C5 69°; C2-C4-C5-O6 13°; C4-C5-N7-C8 12°; C5-N7-C8-O9 75°; N7-C8-O9-C10 -175° | 3.72
4: C1-C2-C4-C5 -168°; C2-C4-C5-O6 11°; C4-C5-N7-C8 14°; C5-N7-C8-O9 75°; N7-C8-O9-C10 -177° | 3.72
5: C1-C2-C4-C5 -167°; C2-C4-C5-O6 7°; C4-C5-N7-C8 -17°; C5-N7-C8-O9 -71°; N7-C8-O9-C10 179° | 3.79